**Computed conformers of Nc1ccc(/N=C\C=C\F)cc1 (isolated molecules, atoms numbered as in the SMILES, hydrogens last, ±0.004 eV)**

conformer	shape	ΔE (eV)
1	H13-N1-C2-C3 27°; C4-C5-N6-C7 -130°; N6-C7-C8-C9 -177°	0.000
2	H13-N1-C2-C3 -28°; C4-C5-N6-C7 -92°; N6-C7-C8-C9 -180°	0.014
3	H13-N1-C2-C3 -155°; C4-C5-N6-C7 -90°; N6-C7-C8-C9 -2°	0.133